Geometry, computed (gas phase, Å, at the energy minimum)

27
C11H13ClO2
H 2.02 1.45 -2.54
C 0.19 -1.04 1.79
C 1.64 0.47 -2.24
H -0.70 -0.81 -1.47
H 1.58 0.66 -0.11
H 0.74 -1.58 -0.80
H 1.24 -1.25 1.68
C -0.58 -0.77 0.66
H 0.99 0.16 -3.06
Cl -2.45 -0.78 4.77
C -2.53 -0.51 2.09
C 2.82 -0.45 -2.19
C -1.74 -0.78 3.20
C -0.38 -1.04 3.06
H -2.55 -0.30 -0.04
H 0.59 2.68 -1.03
H -0.54 1.85 0.05
C -0.03 1.78 -0.91
H 3.35 -0.59 -3.15
C 0.06 -0.73 -0.70
C -1.94 -0.51 0.83
O 3.22 -1.00 -1.19
H -1.55 2.43 -1.94
H -3.58 -0.31 2.21
H 0.22 -1.26 3.94
C 0.86 0.56 -0.93
O -0.96 1.68 -1.98

Structure: O=CC[C@@H](CO)Cc1ccc(Cl)cc1

29
C11H13NO4
C 0.79 -0.81 0.56
H 0.25 -2.73 4.15
H 1.87 1.06 -1.10
H -1.42 -1.65 -0.73
C -1.41 -0.44 -2.50
H 0.70 -1.89 0.63
O -2.29 0.52 -4.88
C 0.19 1.32 1.78
H 0.96 1.86 -3.28
N -1.26 1.02 -4.47
C 0.95 0.64 -1.50
H -0.42 1.73 2.60
O -0.64 1.90 -5.05
C -0.72 0.55 -3.19
C 0.45 1.10 -2.71
H -1.05 -0.38 1.57
H -2.32 -0.84 -2.91
O -0.83 -2.79 2.46
C 0.42 -0.82 3.05
H -0.15 1.77 0.85
H 0.04 -0.25 3.90
H 1.68 2.55 2.03
C 0.28 -0.35 -0.77
H 1.51 -0.83 3.17
C 0.01 -0.18 1.73
H 1.84 -0.55 0.67
O 1.57 1.60 2.00
C -0.09 -2.23 3.23
C -0.90 -0.88 -1.29

Structure: O=CC[C@@H](CO)Cc1ccc([N+](=O)[O-])cc1

24
C10H12O2
H -2.14 0.99 0.79
C 1.45 0.09 0.46
H -0.49 0.30 2.23
C -0.62 -1.92 -0.26
O -2.81 -2.36 -1.15
C 2.54 2.14 -0.19
C 0.31 1.66 -0.95
H -1.57 -3.87 -0.70
H 3.43 0.64 1.06
H 0.25 -2.16 -0.90
C 1.41 2.50 -0.91
C 2.56 0.93 0.50
H -0.35 -2.26 0.74
O -1.24 -0.30 2.15
H -2.74 -0.67 0.86
C 0.31 0.44 -0.27
H -1.49 -0.21 -1.20
C -1.84 -0.06 0.89
C -1.75 -2.78 -0.74
H 1.38 3.44 -1.45
H -0.57 1.94 -1.52
H 1.49 -0.85 0.99
C -0.92 -0.43 -0.29
H 3.40 2.80 -0.16

Structure: O=CC[C@@H](CO)c1ccccc1

20
C6H7F5O2
H 0.74 -1.06 1.47
C -1.21 0.32 -1.05
C 0.55 -0.67 0.47
C -1.17 -0.70 -2.15
O -0.98 -1.88 -1.97
F -1.07 0.18 2.63
C -1.28 0.74 1.41
F 3.26 1.48 0.10
F -2.61 1.02 1.33
H -2.21 0.76 -1.07
H 0.80 -1.42 -0.27
O 1.34 0.51 0.26
H -1.33 -0.31 -3.17
C -0.90 -0.25 0.33
H -0.73 1.67 1.36
F 3.09 -0.54 -0.64
C 2.67 0.32 0.30
H -0.52 1.13 -1.31
F 3.08 -0.16 1.48
H -1.51 -1.15 0.49

Structure: O=CC[C@@H](COC(F)(F)F)C(F)F

27
C11H10F4O2
H -2.11 1.56 -0.07
C 1.71 0.14 -1.61
C -2.95 -0.91 -1.14
H -0.42 2.06 0.18
C 3.07 -0.15 -1.50
F -2.69 2.06 2.31
O -3.35 0.10 -1.66
C 3.51 -0.79 -0.36
F -0.62 2.55 2.59
H -1.57 -1.50 0.35
C -1.53 -1.11 -0.66
C 0.81 -0.20 -0.60
H 0.63 -1.12 1.34
C 1.30 -0.85 0.54
H -1.11 -1.92 -1.27
H -0.79 0.56 -1.76
H -3.62 -1.77 -1.00
C -1.11 1.22 0.20
F -1.48 0.87 3.65
H 3.77 0.10 -2.28
F 4.82 -1.08 -0.24
C -1.48 1.52 2.49
O -1.15 0.67 1.53
C 2.65 -1.15 0.67
H 3.04 -1.64 1.55
C -0.65 0.13 -0.76
H 1.35 0.63 -2.50

Structure: O=CC[C@@H](COC(F)(F)F)c1ccc(F)cc1

17
C5H7F3OS
H 2.41 -2.08 -0.52
H -0.69 0.90 2.54
F 0.18 2.15 -1.54
C 1.38 -1.73 -0.65
H -0.72 -0.21 -1.38
C -1.19 -0.49 0.67
H 1.76 0.29 -1.06
C 1.16 -0.27 -0.35
H -2.19 -0.07 0.63
C -0.31 0.13 -0.42
O 0.51 -2.49 -1.02
F 0.11 2.24 0.61
S -0.57 -0.42 2.37
F -1.71 2.03 -0.53
C -0.43 1.64 -0.47
H 1.57 -0.06 0.64
H -1.27 -1.56 0.46

Structure: O=CC[C@@H](CS)C(F)(F)F